Computed geometry (isolated molecules, Å, at the energy minimum):

48
C14H26N6O2
H 0.136 -4.789 4.240
H -2.599 0.976 -4.511
H 0.395 -1.172 -1.048
O 1.516 -3.791 3.088
N 3.789 3.470 -2.656
C 2.890 3.319 -3.650
H 0.816 -3.007 5.622
C 1.189 -4.495 4.275
H 0.774 -1.912 3.554
H -2.713 3.145 -3.246
N -3.195 2.250 -3.232
H -1.652 -1.375 2.095
H -4.152 2.635 -1.482
H -2.367 2.563 -0.198
H -1.837 0.008 -1.433
C 1.721 2.618 -3.507
N 2.351 2.177 -1.243
H -0.396 -3.063 2.888
H 2.026 -2.017 1.370
H 1.015 2.511 -4.319
H 4.151 2.990 -0.697
H -3.859 0.920 -1.809
H -1.801 0.993 1.444
H 2.378 -3.495 5.579
O -2.185 1.344 -3.728
C -2.014 0.218 0.699
H -3.097 0.078 0.689
N 1.420 -3.808 5.513
H -0.383 1.394 -2.710
C -1.565 0.738 -0.663
C -1.309 -1.071 1.105
H 0.712 -2.967 0.698
C 0.642 -2.715 2.818
C 3.450 2.885 -1.517
H 1.810 -5.386 4.248
C -3.410 1.916 -1.832
C 0.209 -0.906 1.078
H 0.241 1.671 0.020
H 0.480 -0.139 1.816
C 0.640 -0.412 -0.299
C 0.950 -2.192 1.431
C -0.047 0.892 -0.694
H 3.138 3.789 -4.593
H 1.719 -0.259 -0.331
H -1.585 -1.875 0.413
N -2.218 1.996 -1.019
C 1.473 2.036 -2.245
N 0.353 1.312 -2.024

Structure: NCOCC[C@@H]1CC[C@@H](NCNO)[C@H](Nc2ccncn2)C1

41
C10H18ClFN2O8S
H 1.436 -2.585 -2.149
C -0.932 2.214 -1.333
C -0.863 2.205 -2.851
C -2.152 -0.810 3.182
C -0.192 -2.002 2.502
S 1.000 -2.698 0.141
C 0.427 2.198 -0.644
H 1.624 1.614 -3.085
H -1.398 0.092 4.840
H -1.469 3.116 -1.039
C 0.544 -2.342 -1.566
H -0.999 -1.552 0.522
C 1.111 -0.035 -1.773
O -0.348 2.012 1.555
H -0.265 -3.021 -1.828
H 2.642 0.219 0.393
C 1.055 0.827 -0.494
H -3.109 -1.105 3.603
O 2.344 1.058 0.022
H 2.098 -0.499 -1.776
O 0.595 3.874 0.971
H -1.095 -3.268 0.993
N -1.643 0.315 3.887
O 1.989 -1.723 0.535
H -2.298 -0.520 2.138
H -1.863 2.284 -3.263
H 0.443 0.274 0.218
H 1.117 2.901 -1.103
O 1.321 -4.090 0.216
C -0.492 -2.364 1.045
N 0.223 2.739 0.751
H 0.470 -2.748 2.939
O -0.330 1.055 -3.408
O 0.097 -1.035 -1.750
H 0.313 -1.035 2.554
C 0.987 0.726 -3.081
H -0.882 0.787 3.425
F 1.397 -0.097 -4.086
O -1.378 -2.016 3.256
H -1.522 1.350 -1.022
Cl -0.003 3.684 -3.436

Structure: NCOCCS(=O)(=O)CO[C@@H]1[C@@H](O)[C@H]([N+](=O)[O-])C[C@@H](Cl)O[C@@H]1F

41
C10H18ClFN2O8S
H -3.241 0.277 0.436
H -0.032 -2.501 0.602
O -0.804 2.115 -1.638
C -0.090 -0.599 1.585
C -1.102 0.050 0.636
S -0.648 0.993 -2.531
H -1.458 -3.797 2.043
C -2.499 0.201 1.235
H -0.763 1.060 0.415
C 1.873 2.072 -2.745
C -1.456 -2.723 2.226
O 1.227 -0.338 1.149
H 3.601 1.500 -0.082
H 0.986 2.811 -0.109
C 0.840 1.255 -3.485
O 1.692 -3.460 1.859
Cl -4.134 -3.027 2.230
O -1.702 0.664 -3.443
C 2.835 2.084 -0.588
H 0.731 -0.326 -1.108
H 3.286 3.002 -0.980
N 0.967 -2.643 2.402
H 2.076 2.938 1.105
H 2.696 2.321 -3.420
H 1.340 0.624 1.009
H 1.224 0.277 -3.779
O -1.261 -0.677 -0.588
H -0.263 -0.208 2.593
H 1.412 2.999 -2.398
O 2.355 1.305 -1.654
O 1.086 -2.238 3.546
C -0.200 -2.119 1.605
H -0.270 -1.310 -2.233
H 0.492 1.773 -4.378
F -2.518 1.351 1.962
N 1.751 2.334 0.358
H -1.453 -2.550 3.301
C -2.719 -2.102 1.669
C -0.258 -0.470 -1.541
O -2.842 -0.792 2.155
H -2.756 -2.127 0.581

Structure: NCOCCS(=O)(=O)CO[C@@H]1[C@H](O)[C@@H]([N+](=O)[O-])C[C@@H](Cl)O[C@H]1F

33
C12H11F5N4O
C -0.156 -1.863 -1.513
C -1.659 -1.629 -1.464
N 0.904 -2.730 1.973
C 0.473 -1.634 -0.164
F -0.050 -3.854 0.301
C 0.465 -2.695 0.721
H -3.623 -0.639 -0.083
H -2.106 -1.867 -2.435
C 2.008 1.762 1.607
C 1.468 -0.427 1.695
H 0.012 -2.899 -1.801
F 1.758 0.387 -2.517
C 1.168 0.850 -0.307
F 1.567 3.957 2.286
H 1.753 -1.602 3.475
H 2.827 2.796 3.308
F 0.953 2.370 -2.093
H -0.159 0.737 -2.035
C 1.015 -0.424 0.353
N 1.969 0.676 2.321
N -3.506 1.356 -0.582
H -3.839 -0.264 -1.807
C 0.839 1.074 -1.773
C 2.528 3.004 2.283
C -3.279 -0.006 -0.905
H 0.297 -1.251 -2.284
H -2.113 -2.286 -0.713
F 3.586 3.495 1.601
C 1.395 -1.613 2.454
O -1.891 -0.276 -1.132
H -3.008 1.628 0.253
N 1.634 1.899 0.311
H -3.229 1.969 -1.335

Structure: NCOCCc1c(F)ncc2nc(C(F)F)nc(C(F)F)c12

17
C4H7N3O2S
H 2.613 0.266 -1.766
O -0.450 -0.136 1.340
N 2.897 -0.513 -1.190
H 0.283 -1.989 1.231
N -2.735 2.668 0.459
C 2.027 -0.674 -0.083
C -1.327 0.725 0.831
C -2.841 1.664 -0.374
H 2.004 0.245 0.501
S -1.584 2.254 1.580
O 0.687 -0.985 -0.514
C -0.161 -1.290 0.521
N -2.074 0.542 -0.219
H 2.909 -1.342 -1.766
H 2.378 -1.492 0.549
H -3.539 1.722 -1.195
H -1.086 -1.666 0.096

Structure: NCOCOc1ncns1